Enthalpies of isomers of C12H25N3OSi, computed (gas phase, 298.15 K, ±0.3 kcal/mol)

| isomer | ΔH relative to the lowest isomer listed (kcal/mol) |
| --- | --- |
| C[Si](C)(CCCO)[C@H]1C[C@H](N)CNC[C@H]1C#N | 0.0 |
| C[Si](C)(CCCO)[C@H]1C[C@H](N)CNC[C@@H]1C#N | 0.2 |
| C[Si](C)(CCCO)[C@H]1C[C@@H](N)CNC[C@H]1C#N | 0.9 |
| C[Si](C)(CCCO)[C@H]1C[C@@H](N)CNC[C@@H]1C#N | 1.6 |